## Acidities, computed (gas phase, 298.15 K, from a machine-learned potential, ±0.02 eV)

### C=C(C)C1C2C(C=O)C12

{"ion_formed": "C=C(C)C1C2[C-](C=O)C12", "atom": "C", "deprotonation_enthalpy_ev": 16.311}

### C=C(C)C1C2C(CO)C12

{"ion_formed": "C=C(C)C1C2C(C[O-])C12", "atom": "O", "deprotonation_enthalpy_ev": 16.126}